**Computed electron affinities of radicals (isolated molecules, 298.15 K, machine-learned potential, ±0.7 kcal/mol)**

radical: anion; electron affinity (kcal/mol)
Cc1ccc(OCc2ccccc2S(C)(=O)=O)c([NH])c1CCO: Cc1ccc(OCc2ccccc2S(C)(=O)=O)c([NH-])c1CCO; 50.0
Cc1ccc([O])c(O)c1: Cc1ccc([O-])c(O)c1; 51.3
Cc1ccc(O)c([O])c1: Cc1ccc(O)c([O-])c1; 52.5
CC1=CC=C(NS(=O)(=O)C2(S(C)(=O)=O)CCCCCC2N(C)C)[N]1: Cc1ccc(NS(=O)(=O)C2(S(C)(=O)=O)CCCCCC2N(C)C)[n-]1; 53.8
[CH2]S(=O)(=O)C=Cc1cc(C)ccc1SCc1ccccc1: [CH2-]S(=O)(=O)C=Cc1cc(C)ccc1SCc1ccccc1; 56.5
Cc1ccc([N]S(=O)(=O)C2(S(C)(=O)=O)CCCCCC2N(C)C)[nH]1: Cc1ccc([N-]S(=O)(=O)C2(S(C)(=O)=O)CCCCCC2N(C)C)[nH]1; 63.1
[CH2]S(=O)(=O)C1(S(=O)(=O)Nc2ccc(C)[nH]2)CCCCCC1N(C)C: [CH2-]S(=O)(=O)C1(S(=O)(=O)Nc2ccc(C)[nH]2)CCCCCC1N(C)C; 64.9
[CH2]S(=O)(=O)c1ccc(C)c(OC(F)(F)F)c1C(N)=O: [CH2-]S(=O)(=O)c1ccc(C)c(OC(F)(F)F)c1C(N)=O; 65.9
[CH2]S(=O)(=O)c1ccccc1COc1ccc(C)c(CCO)c1N: [CH2-]S(=O)(=O)c1ccccc1COc1ccc(C)c(CCO)c1N; 66.4
Cc1ccc(S(=O)(=O)NC(=O)O)cc1[O]: Cc1ccc(S(=O)(=O)NC(=O)O)cc1[O-]; 74.4
Cc1ccc(S(C)(=O)=O)c(C([NH])=O)c1OC(F)(F)F: Cc1ccc(S(C)(=O)=O)c(C([NH-])=O)c1OC(F)(F)F; 82.6
Cc1ccc(S(=O)(=O)NC([O])=O)cc1O: Cc1ccc(S(=O)(=O)NC(=O)[O-])cc1O; 101.6
Cc1ccc(S(=O)(=O)[N]C(=O)O)cc1O: Cc1ccc(S(=O)(=O)[N-]C(=O)O)cc1O; 101.8